Geometry, calculated (isolated molecules, Å, at the energy minimum)

**C=C[C@H](CC(=O)O)S/C=C/C(=O)OC, C9H12O4S**

26
C=C[C@H](CC(=O)O)S/C=C/C(=O)OC
H 0.911 2.512 -2.049
H -1.517 -2.134 -1.867
H 3.287 0.995 0.980
O -0.399 -2.661 1.204
C -0.206 -0.766 -0.891
O -0.160 3.966 1.495
C -1.813 -4.842 0.931
H 0.150 4.855 1.709
C -0.942 -1.880 -0.988
H 0.350 -0.583 0.022
H -0.820 -5.208 1.181
C 2.314 1.318 0.639
C 0.726 1.785 -1.257
C 2.038 1.374 -0.663
S -0.021 0.388 -2.169
H 1.597 1.594 1.400
C 0.216 3.732 0.222
H -0.459 1.729 0.571
H -2.258 -4.394 1.816
H 2.793 1.082 -1.383
H -2.435 -5.645 0.553
C -0.971 -2.812 0.151
O 0.832 4.528 -0.434
H -1.215 2.559 -0.775
O -1.737 -3.883 -0.127
C -0.262 2.390 -0.271

Rotational constants (GHz): 1.174, 0.242, 0.228

**c1nnnn1CO[C@H]1C[C@H]2CCCCC[C@H]2CCN1, C13H23N5O**

42
c1nnnn1CO[C@H]1C[C@H]2CCCCC[C@H]2CCN1
C -0.436 3.504 1.439
N 1.590 -2.866 -4.276
C -0.332 1.327 0.075
H -1.962 -0.052 0.130
H -1.094 2.982 3.414
C 1.631 -3.435 -0.814
H -0.806 -1.591 1.873
H 2.527 -3.870 -0.378
C -0.118 -1.940 -0.121
C 3.020 -2.532 -2.739
C 0.143 -0.254 -1.928
N 1.049 -3.314 -3.193
O 1.296 -2.325 -0.063
H -2.124 4.134 2.591
H 0.831 -4.177 -0.853
H -0.558 0.266 -2.585
H -0.692 -2.120 -2.049
H -1.054 0.714 2.912
H 0.657 -0.728 1.478
H -2.531 -0.055 2.396
H -2.917 2.251 1.081
H 0.982 -0.578 -2.555
H 3.893 -2.249 -2.180
H 1.284 2.670 0.496
C 0.399 2.296 1.016
C -2.483 2.076 2.070
H 1.484 0.236 -0.327
H 1.158 1.534 -1.448
C 0.685 0.719 -0.895
C -1.156 0.240 0.805
H 0.773 1.762 1.896
C -1.545 3.220 2.445
N 1.940 -3.118 -2.205
H -0.873 3.943 0.537
C -0.322 -1.009 1.086
H -0.683 -2.864 0.023
H -3.317 2.077 2.774
C -1.802 0.707 2.112
N 2.831 -2.368 -4.028
H -1.031 1.923 -0.521
H 0.224 4.264 1.861
N -0.561 -1.399 -1.355

Rotational constants (GHz): 1.000, 0.186, 0.174

**c1nnnn1CO[C@H]1C[C@H]2CCCCC[C@@H]2CCN1, C13H23N5O**

42
c1nnnn1CO[C@H]1C[C@H]2CCCCC[C@@H]2CCN1
H -1.671 -4.212 -2.362
H 0.809 -1.345 -1.850
H -2.970 -1.481 0.659
H 1.147 -0.257 2.407
H -0.001 -1.772 0.144
H -1.002 1.647 -0.241
H 1.263 4.838 1.744
H -1.892 -2.777 1.128
C -1.345 -3.333 -1.801
C -0.785 -0.286 1.434
C 1.067 1.221 -0.606
C -0.928 -0.323 -1.131
H -3.166 -2.240 -1.557
C 1.415 2.199 2.922
C -2.110 -2.070 0.323
H -0.203 -2.761 -3.530
N 3.422 2.483 1.540
H -0.511 -3.662 -1.174
C -0.171 -1.058 -2.241
N 2.279 2.981 2.044
H -3.110 -3.706 -0.618
H 0.015 -0.365 -3.067
C 0.604 0.326 1.657
N 3.906 3.385 0.755
H 1.689 0.933 -1.454
H 2.064 1.458 3.393
N 3.102 4.482 0.721
C -2.509 -2.851 -0.933
N 1.431 0.343 0.501
H 1.290 2.273 -0.391
C -0.874 -2.287 -2.811
H -1.976 -0.223 -1.437
H 2.401 0.472 0.749
H -1.525 0.514 1.415
C 2.102 4.203 1.523
H -1.750 -1.959 -3.380
H 1.020 2.882 3.670
C -0.897 -1.148 0.180
O 0.340 1.628 2.267
C -0.404 1.108 -0.977
H -0.545 1.634 -1.924
H -1.022 -0.893 2.309

Rotational constants (GHz): 0.956, 0.194, 0.176